Relaxed molecules, calculated positions (Å). Atoms in no particular order

atom x y z
C1 -1.125 0.271 -1.224
H2 -1.273 -1.914 -1.133
H3 1.753 -1.227 1.993
C4 -2.558 -1.179 -2.585
H5 0.158 -1.555 0.339
C6 1.373 -0.345 1.493
O7 1.618 2.084 1.480
C8 2.342 3.021 2.148
H9 -2.978 -0.343 -3.127
H10 3.358 0.249 3.545
H11 0.094 1.517 -0.074
O12 -2.663 -3.562 -2.435
C13 2.904 1.037 2.972
H14 2.174 4.039 1.853
C15 1.968 0.867 1.989
C16 -0.195 0.496 -0.264
H17 3.820 2.945 3.737
H18 -1.529 1.129 -1.749
O19 -3.957 -2.487 -3.919
C20 -3.030 -2.527 -2.936
H21 -4.207 -3.405 -4.083
C22 -1.636 -1.018 -1.621
C23 3.145 2.439 3.071
C24 0.444 -0.529 0.527

Bonds of each atom but hydrogen, with their lengths:
C1: C16 1.355, H18 1.084, C22 1.442
C4: H9 1.081, C20 1.471, C22 1.344
C6: H3 1.083, C15 1.438, C24 1.353
O7: C8 1.360, C15 1.365
C8: O7 1.360, H14 1.073, C23 1.355
O12: C20 1.207
C13: H10 1.075, C15 1.368, C23 1.426
C15: C6 1.438, O7 1.365, C13 1.368
C16: C1 1.355, H11 1.078, C24 1.444
O19: C20 1.352, H21 0.965
C20: C4 1.471, O12 1.207, O19 1.352
C22: C1 1.442, H2 1.083, C4 1.344
C23: C8 1.355, C13 1.426, H17 1.075
C24: H5 1.082, C6 1.353, C16 1.444

Double bonds: C1=C16, C4=C22, C6=C24, O12=C20
Aromatic bonds: O7:C8, O7:C15, C8:C23, C13:C15, C13:C23

SMILES: O=C(O)/C=C/C=C\C=C/c1ccco1

Atoms in the order of the SMILES: O12, C20, O19, C4, C22, C1, C16, C24, C6, C15, C13, C23, C8, O7


atom x y z
H1 0.448 -2.354 3.036
H2 0.561 1.576 -2.378
H3 0.351 -0.780 -2.469
H4 -1.432 0.337 -0.399
N5 -0.333 -2.349 2.401
O6 -0.326 -0.236 -2.877
C7 -0.350 1.001 -2.178
H8 -0.885 -1.669 0.508
H9 -0.605 -3.285 2.152
C10 0.041 1.851 0.237
H11 1.366 -0.297 2.061
C12 0.666 -0.459 1.246
C13 0.711 0.503 0.120
C14 -0.184 -1.488 1.314
C15 -0.510 0.816 -0.701
H16 -1.190 1.555 -2.593
H17 1.646 0.527 -0.432
H18 0.542 2.707 -0.191
H19 -0.516 2.044 1.142

Bonds of each atom but hydrogen, with their lengths:
N5: H1 1.007, H9 1.006, C14 1.395
O6: H3 0.960, C7 1.421
C7: H2 1.096, O6 1.421, C15 1.497, H16 1.088
C10: C13 1.510, C15 1.502, H18 1.080, H19 1.080
C12: H11 1.086, C13 1.482, C14 1.336
C13: C10 1.510, C12 1.482, C15 1.504, H17 1.086
C14: N5 1.395, H8 1.083, C12 1.336
C15: H4 1.082, C7 1.497, C10 1.502, C13 1.504

Double bond: C12=C14

SMILES: N/C=C/[C@@H]1C[C@H]1CO

Atoms in the order of the SMILES: N5, C14, C12, C13, C10, C15, C7, O6


atom x y z
C1 -0.651 -0.373 1.443
H2 -1.910 -4.089 -0.429
H3 -1.536 -0.486 2.051
H4 0.255 -0.106 1.963
C5 0.150 0.932 -0.653
C6 2.113 2.437 -0.798
C7 -0.498 -1.361 0.309
O8 -2.754 -2.126 0.347
H9 0.498 -1.690 0.055
F10 1.942 2.389 -2.121
C11 -1.589 -2.338 0.122
C12 1.105 1.635 -0.050
O13 -1.136 -3.519 -0.342
C14 -0.845 0.097 0.049
F15 2.070 3.727 -0.436
H16 1.213 1.674 1.025
H17 -1.874 0.236 -0.260
F18 3.358 2.007 -0.541
H19 0.087 0.954 -1.734

Bonds of each atom but hydrogen, with their lengths:
C1: H3 1.080, H4 1.078, C7 1.512, C14 1.484
C5: C12 1.330, C14 1.477, H19 1.083
C6: F10 1.335, C12 1.490, F15 1.341, F18 1.342
C7: C1 1.512, H9 1.079, C11 1.476, C14 1.521
O8: C11 1.205
F10: C6 1.335
C11: C7 1.476, O8 1.205, O13 1.347
C12: C5 1.330, C6 1.490, H16 1.081
O13: H2 0.965, C11 1.347
C14: C1 1.484, C5 1.477, C7 1.521, H17 1.083
F15: C6 1.341
F18: C6 1.342

Double bonds: C5=C12, O8=C11

SMILES: O=C(O)[C@@H]1C[C@H]1/C=C/C(F)(F)F

Atoms in the order of the SMILES: O8, C11, O13, C7, C1, C14, C5, C12, C6, F10, F15, F18


atom x y z
H1 2.329 -0.243 1.590
C2 -0.124 -0.697 -0.467
H3 -0.484 1.538 -3.626
H4 1.063 -1.293 3.357
H5 -0.044 1.662 1.496
H6 -2.324 1.411 -1.971
C7 0.907 -0.613 -1.405
C8 0.099 1.084 2.404
Br9 -1.689 0.734 3.111
H10 0.601 1.698 3.147
C11 -1.287 0.045 -0.688
C12 0.778 0.183 -2.537
H13 1.816 -1.180 -1.246
H14 1.586 0.229 -3.254
H15 -2.093 -0.006 0.033
Si16 0.968 -0.548 2.086
H17 -0.934 -1.809 1.183
H18 0.592 -2.436 0.572
C19 -1.415 0.846 -1.817
C20 0.038 -1.519 0.781
C21 -0.383 0.917 -2.746

Bonds of each atom but hydrogen, with their lengths:
C2: C7 1.396, C11 1.397, C20 1.503
C7: C2 1.396, C12 1.390, H13 1.083
C8: H5 1.086, Br9 1.954, H10 1.087, Si16 1.876
Br9: C8 1.954
C11: C2 1.397, H15 1.083, C19 1.390
C12: C7 1.390, H14 1.081, C21 1.389
Si16: H1 1.480, H4 1.476, C8 1.876, C20 1.874
C19: H6 1.081, C11 1.390, C21 1.390
C20: C2 1.503, Si16 1.874, H17 1.091, H18 1.092
C21: H3 1.082, C12 1.389, C19 1.390

Aromatic bonds: C2:C7, C2:C11, C7:C12, C11:C19, C12:C21, C19:C21

SMILES: BrC[SiH2]Cc1ccccc1

Atoms in the order of the SMILES: Br9, C8, Si16, C20, C2, C11, C19, C21, C12, C7


atom x y z
C1 -2.492 -1.658 -1.436
H2 2.518 -0.682 1.721
H3 -2.616 -2.401 -0.647
C4 1.206 0.603 1.124
H5 1.059 1.057 2.112
F6 1.820 2.753 0.382
F7 3.399 1.423 1.106
O8 1.697 -0.712 1.225
C9 -1.962 -0.377 -0.851
H10 -1.770 -2.063 -2.147
O11 -2.548 0.678 -0.969
C12 -0.088 0.612 0.384
C13 2.232 1.465 0.405
H14 2.432 1.132 -0.612
H15 -0.571 1.573 0.251
C16 -0.667 -0.480 -0.118
H17 -0.208 -1.452 0.000
H18 -3.440 -1.476 -1.931

Bonds of each atom but hydrogen, with their lengths:
C1: H3 1.091, C9 1.505, H10 1.091, H18 1.085
C4: H5 1.097, O8 1.407, C12 1.491, C13 1.521
F6: C13 1.352
F7: C13 1.362
O8: H2 0.960, C4 1.407
C9: C1 1.505, O11 1.213, C16 1.492
O11: C9 1.213
C12: C4 1.491, H15 1.084, C16 1.334
C13: C4 1.521, F6 1.352, F7 1.362, H14 1.089
C16: C9 1.492, C12 1.334, H17 1.081

Double bonds: C9=O11, C12=C16

SMILES: CC(=O)/C=C/[C@@H](O)C(F)F

Atoms in the order of the SMILES: C1, C9, O11, C16, C12, C4, O8, C13, F6, F7


atom x y z
C1 1.704 0.245 1.305
H2 -0.369 3.401 1.604
N3 -2.565 -1.329 0.851
C4 1.957 0.348 -2.223
H5 -0.501 0.869 -1.475
N6 1.509 2.588 1.801
H7 0.525 -1.928 0.611
C8 0.355 0.154 0.994
C9 0.909 -0.462 -2.359
C10 -2.422 -1.007 -0.490
H11 -3.463 -1.423 1.297
H12 3.280 1.557 1.942
C13 -0.245 -1.162 0.555
H14 1.039 -1.424 -2.845
H15 1.862 1.310 -1.737
O16 -1.267 -1.905 2.658
H17 2.933 0.071 -2.594
C18 -0.471 -0.144 -1.873
H19 -0.855 -2.149 -1.248
O20 -3.321 -0.715 -1.234
C21 2.229 1.470 1.700
H22 -1.184 -0.188 -2.698
C23 -0.944 -1.144 -0.824
C24 -1.371 -1.535 1.519
C25 -0.410 1.313 1.114
C26 0.208 2.490 1.512
H27 2.347 -0.622 1.234
H28 -1.471 1.316 0.900

Bonds of each atom but hydrogen, with their lengths:
C1: C8 1.387, C21 1.390, H27 1.082
N3: C10 1.387, H11 1.007, C24 1.384
C4: C9 1.332, H15 1.082, H17 1.080
N6: C21 1.334, C26 1.336
C8: C1 1.387, C13 1.511, C25 1.394
C9: C4 1.332, H14 1.086, C18 1.497
C10: N3 1.387, O20 1.203, C23 1.521
C13: H7 1.088, C8 1.511, C23 1.546, C24 1.528
O16: C24 1.202
C18: H5 1.089, C9 1.497, H22 1.091, C23 1.525
O20: C10 1.203
C21: C1 1.390, N6 1.334, H12 1.082
C23: C10 1.521, C13 1.546, C18 1.525, H19 1.094
C24: N3 1.384, C13 1.528, O16 1.202
C25: C8 1.394, C26 1.388, H28 1.082
C26: H2 1.082, N6 1.336, C25 1.388

Double bonds: C4=C9, C10=O20, O16=C24
Aromatic bonds: C1:C8, C1:C21, N6:C21, N6:C26, C8:C25, C25:C26

SMILES: C=CC[C@@H]1C(=O)NC(=O)[C@@H]1c1ccncc1

Atoms in the order of the SMILES: C4, C9, C18, C23, C10, O20, N3, C24, O16, C13, C8, C25, C26, N6, C21, C1


atom x y z
H1 -0.721 -2.577 1.285
Si2 -0.452 0.928 -1.306
H3 1.513 -0.409 -1.965
C4 -1.029 -0.271 0.031
H5 -1.610 -1.094 -0.410
H6 0.849 3.036 -1.239
H7 1.804 -0.227 2.404
O8 0.113 -0.783 0.703
H9 -0.912 -1.229 2.434
N10 1.618 -0.942 3.095
H11 1.339 1.943 0.058
H12 2.502 -1.178 3.523
H13 0.808 -2.861 3.172
H14 -2.629 2.107 -1.506
C15 -0.226 -1.702 1.723
H16 -1.678 2.275 -2.978
H17 -0.153 2.870 0.203
H18 -1.694 0.233 0.746
C19 0.481 2.326 -0.497
H20 1.714 -2.562 1.685
H21 -2.534 0.770 -2.653
C22 0.657 0.011 -2.492
C23 -1.965 1.578 -2.190
C24 1.046 -2.104 2.423
H25 0.125 -0.810 -2.976
H26 1.033 0.674 -3.274

Bonds of each atom but hydrogen, with their lengths:
Si2: C4 1.886, C19 1.865, C22 1.865, C23 1.869
C4: Si2 1.886, H5 1.100, O8 1.421, H18 1.099
O8: C4 1.421, C15 1.414
N10: H7 1.012, H12 1.010, C24 1.459
C15: H1 1.097, O8 1.414, H9 1.095, C24 1.507
C19: Si2 1.865, H6 1.091, H11 1.091, H17 1.090
C22: Si2 1.865, H3 1.089, H25 1.091, H26 1.092
C23: Si2 1.869, H14 1.090, H16 1.090, H21 1.091
C24: N10 1.459, H13 1.091, C15 1.507, H20 1.096

SMILES: C[Si](C)(C)COCCN

Atoms in the order of the SMILES: C19, Si2, C22, C23, C4, O8, C15, C24, N10


atom x y z
N1 0.477 -0.997 0.803
C2 1.435 -0.090 1.404
H3 -1.444 -0.112 -1.671
C4 1.083 -1.932 -0.122
H5 1.854 -2.520 0.381
H6 2.189 -0.651 1.963
H7 0.932 0.583 2.096
H8 1.552 -1.425 -0.974
H9 0.333 -2.623 -0.507
H10 0.563 3.022 -1.387
H11 0.445 1.383 -2.234
C12 -0.982 1.747 -0.726
H13 -1.537 0.100 1.953
H14 -1.329 2.466 0.010
C15 0.065 2.069 -1.488
H16 1.951 0.520 0.655
C17 -1.689 0.432 -0.755
H18 -1.936 -1.905 0.618
Si19 -1.189 -0.631 0.716
H20 -2.774 0.566 -0.735

Bonds of each atom but hydrogen, with their lengths:
N1: C2 1.450, C4 1.448, Si19 1.708
C2: N1 1.450, H6 1.093, H7 1.088, H16 1.095
C4: N1 1.448, H5 1.092, H8 1.097, H9 1.090
C12: H14 1.086, C15 1.334, C17 1.493
C15: H10 1.080, H11 1.082, C12 1.334
C17: H3 1.093, C12 1.493, Si19 1.883, H20 1.093
Si19: N1 1.708, H13 1.478, C17 1.883, H18 1.480

Double bond: C12=C15

SMILES: C=CC[SiH2]N(C)C

Atoms in the order of the SMILES: C15, C12, C17, Si19, N1, C2, C4